**Calculated reaction energies (gas phase, 298.15 K, ±0.03 eV)**

reaction: type | reaction enthalpy (eV)
CCc1cc(Br)ccn1 + ClCl (chlorine) = CC(Cl)c1cc(Br)ccn1 + Cl (hydrogen chloride): chlorination of a saturated carbon | -1.282
CCc1cc(Br)ccn1 + ClCl (chlorine) = CCc1nccc(Br)c1Cl + Cl (hydrogen chloride): chlorination of the aromatic ring | -1.157
CCc1cc(Br)ccn1 + Cl (hydrogen chloride) = CCc1cc(Cl)ccn1 + Br (hydrogen bromide): exchange of bromine for chlorine | 0.042